Bond dissociation enthalpies, computed (isolated molecules, 298.15 K, machine-learned potential, ±2 kJ/mol)

CC(=O)NCC=C[N+](=O)[O-]:

bond: radicals formed | bond dissociation enthalpy (kJ/mol)
C-C: [CH3] (methyl radical) + O=[C]NCC=C[N+](=O)[O-] | 374.0
C-N: C[C]=O (acetyl radical) + [NH]CC=C[N+](=O)[O-] | 399.6
C-N: CC([NH])=O + [CH2]C=C[N+](=O)[O-] | 330.4
C-C: [CH2]NC(C)=O + [CH]=C[N+](=O)[O-] | 406.6
C-H: [CH2]C(=O)NCC=C[N+](=O)[O-] + [H] (hydrogen atom) | 412.3
N-H: CC(=O)[N]CC=C[N+](=O)[O-] + [H] (hydrogen atom) | 448.7
C-H: CC(=O)N[CH]C=C[N+](=O)[O-] + [H] (hydrogen atom) | 323.9
C-H: CC(=O)NC[C]=C[N+](=O)[O-] + [H] (hydrogen atom) | 457.0
C-H: CC(=O)NCC=[C][N+](=O)[O-] + [H] (hydrogen atom) | 485.9
C-N: [CH]=CCNC(C)=O + O=[N+][O-] | 298.8

CC(=O)OC=CCBr:

C-C: [CH3] (methyl radical) + O=[C]OC=CCBr | 398.8
C-O: C[C]=O (acetyl radical) + [O]C=CCBr | 308.8
C-O: CC([O])=O + [CH]=CCBr | 422.1
C-C: [CH]=COC(C)=O + [CH2]Br | 432.4
C-Br: [CH2]C=COC(C)=O + [Br] (bromine atom) | 230.4
C-H: [CH2]C(=O)OC=CCBr + [H] (hydrogen atom) | 411.5
C-H: CC(=O)O[C]=CCBr + [H] (hydrogen atom) | 474.6
C-H: CC(=O)OC=[C]CBr + [H] (hydrogen atom) | 464.3
C-H: CC(=O)OC=C[CH]Br + [H] (hydrogen atom) | 358.0

CC(=O)OC=CCC#N:

C-C: [CH3] (methyl radical) + N#CCC=CO[C]=O | 398.8
C-O: C[C]=O (acetyl radical) + N#CCC=C[O] | 312.8
C-O: CC([O])=O + [CH]=CCC#N | 421.2
C-C: [CH]=COC(C)=O + [CH2]C#N | 400.6
C-C: [CH2]C=COC(C)=O + [C]#N | 434.6
C-H: [CH2]C(=O)OC=CCC#N + [H] (hydrogen atom) | 411.6
C-H: CC(=O)O[C]=CCC#N + [H] (hydrogen atom) | 474.8
C-H: CC(=O)OC=[C]CC#N + [H] (hydrogen atom) | 475.2
C-H: CC(=O)OC=C[CH]C#N + [H] (hydrogen atom) | 336.0

CC(=O)OC=CCC(C)(C)C:

C-C: [CH3] (methyl radical) + CC(C)(C)CC=CO[C]=O | 394.9
C-O: C[C]=O (acetyl radical) + CC(C)(C)CC=C[O] | 307.2
C-O: CC([O])=O + [CH]=CCC(C)(C)C | 422.3
C-C: [CH]=COC(C)=O + [CH2]C(C)(C)C | 437.0
C-C: [CH2]C=COC(C)=O + C[C](C)C (tert-butyl radical) | 299.9
C-C: C[C](C)CC=COC(C)=O + [CH3] (methyl radical) | 368.3
C-H: [CH2]C(=O)OC=CCC(C)(C)C + [H] (hydrogen atom) | 411.2
C-H: CC(=O)O[C]=CCC(C)(C)C + [H] (hydrogen atom) | 471.4
C-H: CC(=O)OC=[C]CC(C)(C)C + [H] (hydrogen atom) | 463.4
C-H: CC(=O)OC=C[CH]C(C)(C)C + [H] (hydrogen atom) | 356.2
C-H: [CH2]C(C)(C)CC=COC(C)=O + [H] (hydrogen atom) | 429.4